Conformers, computed (gas phase, atoms numbered as in the SMILES, hydrogens last, machine-learned potential, ±0.4 kJ/mol)

**C[C@H]1NCCS[C@@H]2C[C@@H](N)[C@H](S[C@H]3CCC[C@@H]3Cl)CO[C@H]12**

conformer: shape | relative energy (kJ/mol)
1: C8-C9-N10-H35 -169°; C9-C11-S12-C13 -163°; C11-S12-C13-C14 178° | 0.00
2: C8-C9-N10-H35 -167°; C9-C11-S12-C13 -39°; C11-S12-C13-C14 166° | 0.06
3: C8-C9-N10-H35 -169°; C9-C11-S12-C13 85°; C11-S12-C13-C14 79° | 2.09
4: C8-C9-N10-H35 -168°; C9-C11-S12-C13 178°; C11-S12-C13-C14 93° | 5.24
5: C8-C9-N10-H35 -167°; C9-C11-S12-C13 -64°; C11-S12-C13-C14 98° | 8.67

**C[C@H]1NCCc2c(CCO)c(CN[C@H]3CCCCO3)cc(O)c21**

1: C6-C7-C8-C9 86°; C7-C8-C9-O10 84°; C8-C9-O10-H37 -49°; C7-C11-C12-N13 84°; C11-C12-N13-C14 -180°; hydrogen bond O10-H···N13 1.88 Å | 0.00
2: C6-C7-C8-C9 -75°; C7-C8-C9-O10 -69°; C8-C9-O10-H37 177°; C7-C11-C12-N13 -81°; C11-C12-N13-C14 -53°; N13 on C14 equatorial; hydrogen bond N13-H···O10 2.10 Å | 2.47
3: C6-C7-C8-C9 82°; C7-C8-C9-O10 177°; C8-C9-O10-H37 63°; C7-C11-C12-N13 -177°; C11-C12-N13-C14 -170°; N13 on C14 equatorial | 3.90
4: C6-C7-C8-C9 -78°; C7-C8-C9-O10 -84°; C8-C9-O10-H37 -81°; C7-C11-C12-N13 -82°; C11-C12-N13-C14 -58°; N13 on C14 equatorial; hydrogen bond N13-H···O10 2.06 Å | 6.37
5: C6-C7-C8-C9 -82°; C7-C8-C9-O10 -57°; C8-C9-O10-H37 59°; C7-C11-C12-N13 177°; C11-C12-N13-C14 173°; N13 on C14 equatorial | 7.15

**C[C@H]1NCN(C(N)=O)C[C@H]1[C@H](C)c1nnn(C#N)n1**

1: C4-N5-C6-N7 31°; N5-C6-N7-H27 34°; C9-C10-C11-C12 -63°; C10-C11-C13-N14 -121° | 0.00
2: C4-N5-C6-N7 -171°; N5-C6-N7-H27 -167°; C9-C10-C11-C12 -62°; C10-C11-C13-N14 57° | 0.78
3: C4-N5-C6-N7 -172°; N5-C6-N7-H27 -167°; C9-C10-C11-C12 -62°; C10-C11-C13-N14 -124° | 2.24
4: C4-N5-C6-N7 -25°; N5-C6-N7-H27 -33°; C9-C10-C11-C12 -60°; C10-C11-C13-N14 -122° | 5.98
5: C4-N5-C6-N7 12°; N5-C6-N7-H27 -175°; C9-C10-C11-C12 -61°; C10-C11-C13-N14 -119° | 7.08